Length of the C-C bond by substituent (computed, isolated molecules)

| substituent | molecule | length of the C-C bond (Å) |
| --- | --- | --- |
| carboxy | CN(CC(=O)O)C(=O)CF | 1.514 |
| hydroxymethyl | CN(CCO)C(=O)CF | 1.517 |
| acetyl | CC(=O)CN(C)C(=O)CF | 1.517 |
| methylsulfonyl | CN(CS(C)(=O)=O)C(=O)CF | 1.518 |
| nitro | CN(C[N+](=O)[O-])C(=O)CF | 1.519 |
| 4-fluorophenyl | CN(Cc1ccc(F)cc1)C(=O)CF | 1.519 |
| phenyl | CN(Cc1ccccc1)C(=O)CF | 1.519 |
| ethyl | CCCN(C)C(=O)CF | 1.520 |
| methylthio | CSCN(C)C(=O)CF | 1.520 |
| ethynyl | C#CCN(C)C(=O)CF | 1.520 |
| aminomethyl | CN(CCN)C(=O)CF | 1.520 |
| cyclopropyl | CN(CC1CC1)C(=O)CF | 1.520 |
| chloro | CN(CCl)C(=O)CF | 1.520 |
| benzyl | CN(CCc1ccccc1)C(=O)CF | 1.520 |
| methoxy | COCN(C)C(=O)CF | 1.521 |
| fluoro | CN(CF)C(=O)CF | 1.521 |
| H | CN(C)C(=O)CF | 1.521 |
| trifluoromethyl | CN(CC(F)(F)F)C(=O)CF | 1.521 |
| isopropyl | CC(C)CN(C)C(=O)CF | 1.521 |
| tert-butyl | CN(CC(C)(C)C)C(=O)CF | 1.522 |

| substituent | molecule | length of the C-C bond (Å) |
| --- | --- | --- |
| nitro | CP(C)(=O)CC(=O)NC[N+](=O)[O-] | 1.516 |
| hydroxymethyl | CP(C)(=O)CC(=O)NCCO | 1.516 |
| bromo | CP(C)(=O)CC(=O)NCBr | 1.517 |
| mercapto | CP(C)(=O)CC(=O)NCS | 1.519 |
| vinyl | C=CCNC(=O)CP(C)(C)=O | 1.522 |
| methyl | CCNC(=O)CP(C)(C)=O | 1.523 |
| H | CNC(=O)CP(C)(C)=O | 1.524 |
| dimethylamino | CN(C)CNC(=O)CP(C)(C)=O | 1.526 |

| substituent | molecule | length of the C-C bond (Å) |
| --- | --- | --- |
| nitro | Nc1cccc(C(=O)OC[N+](=O)[O-])c1 | 1.478 |
| methylsulfonyl | CS(=O)(=O)COC(=O)c1cccc(N)c1 | 1.480 |
| cyano | N#CCOC(=O)c1cccc(N)c1 | 1.481 |
| trifluoromethyl | Nc1cccc(C(=O)OCC(F)(F)F)c1 | 1.482 |
| carboxy | Nc1cccc(C(=O)OCC(=O)O)c1 | 1.482 |
| bromo | Nc1cccc(C(=O)OCBr)c1 | 1.483 |
| formyl | Nc1cccc(C(=O)OCC=O)c1 | 1.483 |
| carbamoyl | NC(=O)COC(=O)c1cccc(N)c1 | 1.483 |
| methoxycarbonyl | COC(=O)COC(=O)c1cccc(N)c1 | 1.483 |
| hydroxy | Nc1cccc(C(=O)OCO)c1 | 1.483 |
| acetyl | CC(=O)COC(=O)c1cccc(N)c1 | 1.484 |
| mercapto | Nc1cccc(C(=O)OCS)c1 | 1.484 |
| acetamido | CC(=O)NCOC(=O)c1cccc(N)c1 | 1.484 |
| hydroxymethyl | Nc1cccc(C(=O)OCCO)c1 | 1.485 |
| methylthio | CSCOC(=O)c1cccc(N)c1 | 1.486 |
| methoxy | COCOC(=O)c1cccc(N)c1 | 1.487 |
| H | COC(=O)c1cccc(N)c1 | 1.487 |
| vinyl | C=CCOC(=O)c1cccc(N)c1 | 1.487 |
| phenyl | Nc1cccc(C(=O)OCc2ccccc2)c1 | 1.487 |
| methyl | CCOC(=O)c1cccc(N)c1 | 1.488 |